## Conformers of NCN1CCC(C=O)CC1, calculated (isolated molecules, atoms numbered as in the SMILES, hydrogens last, ±0.1 kcal/mol)

conformer: shape | energy above the lowest (kcal/mol)
1: H11-N1-C2-N3 71°; N1-C2-N3-C4 -70°; C5-C6-C7-O8 -1°; C2 on N3 equatorial; C7 on C6 equatorial | 0.00
2: H11-N1-C2-N3 -171°; N1-C2-N3-C4 67°; C5-C6-C7-O8 -125°; C2 on N3 equatorial; C7 on C6 equatorial | 0.29
3: H11-N1-C2-N3 70°; N1-C2-N3-C4 168°; C5-C6-C7-O8 118°; C2 on N3 equatorial; C7 on C6 equatorial | 0.34
4: H11-N1-C2-N3 -71°; N1-C2-N3-C4 -68°; C5-C6-C7-O8 -122°; C2 on N3 equatorial; C7 on C6 equatorial | 0.64
5: H11-N1-C2-N3 -45°; N1-C2-N3-C4 161°; C5-C6-C7-O8 121°; C2 on N3 axial; C7 on C6 equatorial | 2.79